**Calculated bond dissociation enthalpy by substituent (isolated molecules, 298.15 K, from a machine-learned potential, ±1.8 kJ/mol)**

| substituent | molecule | product | bond dissociation enthalpy (kJ/mol) |
| --- | --- | --- | --- |
| nitro | O=[N+]([O-])CC(O)CO | O=[N+]([O-])C[CH]O + [CH2]O | 350.1 |
| chloro | OCC(O)CCl | [CH2]O + O[CH]CCl | 352.8 |
| chloromethyl | OCC(O)CCCl | [CH2]O + O[CH]CCCl | 355.8 |
| trifluoromethyl | OCC(O)CC(F)(F)F | [CH2]O + O[CH]CC(F)(F)F | 356.3 |
| cyano | N#CCC(O)CO | N#CC[CH]O + [CH2]O | 362.8 |